Vibrations of CC(C)[C@H]1CCC(=O)[C@H](S(C)(=O)=O)C1, C10H18O3S (computed, isolated molecules, harmonic)

Frequencies (harmonic, cm-1): 34, 45, 59, 79, 137, 165, 186, 196, 213, 232, 246, 261, 276, 332, 354, 380, 395, 410, 450, 459, 488, 501, 536, 602, 691, 709, 776, 786, 822, 878, 892, 930, 960, 966, 973, 983, 984, 992, 1057, 1089, 1116, 1134, 1156, 1169, 1184, 1199, 1217, 1242, 1268, 1282, 1291, 1317, 1347, 1355, 1357, 1366, 1373, 1377, 1394, 1409, 1411, 1426, 1458, 1463, 1465, 1488, 1495, 1505, 1507, 1513, 1527, 1760, 2995, 3011, 3020, 3031, 3033, 3035, 3044, 3064, 3082, 3102, 3106, 3108, 3114, 3120, 3126, 3129, 3171, 3181
Zero-point energy: 721 kJ/mol
Entropy at 298.15 K (vibrations below 60 cm^-1 counted as 60): 512.4 J/(mol K)
Rotational constants (GHz): 0.962, 0.457, 0.363